Bond dissociation enthalpy by substituent, calculated (gas phase, 298.15 K, machine-learned potential, ±0.5 kcal/mol):

substituent      molecule                 product                          bond dissociation enthalpy (kcal/mol)
vinyl            C=CCC(O)CC1CC1           [CH2]C=C + O[CH]CC1CC1           72.3
phenyl           OC(Cc1ccccc1)CC1CC1      O[CH]CC1CC1 + [CH2]c1ccccc1      75.5
ethynyl          C#CCC(O)CC1CC1           C#C[CH2] + O[CH]CC1CC1           76.5
dimethylamino    CN(C)CC(O)CC1CC1         [CH2]N(C)C + O[CH]CC1CC1         79.7
methylthio       CSCC(O)CC1CC1            [CH2]SC + O[CH]CC1CC1            80.4
cyano            N#CCC(O)CC1CC1           [CH2]C#N + O[CH]CC1CC1           80.7
mercapto         OC(CS)CC1CC1             O[CH]CC1CC1 + [CH2]S             81.0
formyl           O=CCC(O)CC1CC1           [CH2]C=O + O[CH]CC1CC1           81.2
amino            NCC(O)CC1CC1             [CH2]N + O[CH]CC1CC1             81.4
acetamido        CC(=O)NCC(O)CC1CC1       [CH2]NC(C)=O + O[CH]CC1CC1       81.8
acetyl           CC(=O)CC(O)CC1CC1        [CH2]C(C)=O + O[CH]CC1CC1        83.0
cyclopropyl      OC(CC1CC1)CC1CC1         O[CH]CC1CC1 + [CH2]C1CC1         83.8
methoxy          COCC(O)CC1CC1            [CH2]OC + O[CH]CC1CC1            84.6
carboxy          O=C(O)CC(O)CC1CC1        [CH2]C(=O)O + O[CH]CC1CC1        84.6
methoxycarbonyl  COC(=O)CC(O)CC1CC1       [CH2]C(=O)OC + O[CH]CC1CC1       85.0
hydroxy          OCC(O)CC1CC1             [CH2]O + O[CH]CC1CC1             85.1
tert-butyl       CC(C)(C)CC(O)CC1CC1      [CH2]C(C)(C)C + O[CH]CC1CC1      85.1
carbamoyl        NC(=O)CC(O)CC1CC1        [CH2]C(N)=O + O[CH]CC1CC1        85.7
methyl           CCC(O)CC1CC1             [CH2]C + O[CH]CC1CC1             86.0
chloro           OC(CCl)CC1CC1            O[CH]CC1CC1 + [CH2]Cl            86.3
ethyl            CCCC(O)CC1CC1            [CH2]CC + O[CH]CC1CC1            86.3
isopropyl        CC(C)CC(O)CC1CC1         [CH2]C(C)C + O[CH]CC1CC1         86.4
benzyl           OC(CCc1ccccc1)CC1CC1     O[CH]CC1CC1 + [CH2]Cc1ccccc1     86.6
acetoxy          CC(=O)OCC(O)CC1CC1       [CH2]OC(C)=O + O[CH]CC1CC1       86.7
H                CC(O)CC1CC1              [CH3] + O[CH]CC1CC1              87.1
bromo            OC(CBr)CC1CC1            O[CH]CC1CC1 + [CH2]Br            87.6
hydroxymethyl    OCCC(O)CC1CC1            [CH2]CO + O[CH]CC1CC1            88.0
nitro            O=[N+]([O-])CC(O)CC1CC1  [CH2][N+](=O)[O-] + O[CH]CC1CC1  88.1
aminomethyl      NCCC(O)CC1CC1            [CH2]CN + O[CH]CC1CC1            88.8
fluoro           OC(CF)CC1CC1             O[CH]CC1CC1 + [CH2]F             89.0
trifluoromethyl  OC(CC1CC1)CC(F)(F)F      O[CH]CC1CC1 + [CH2]C(F)(F)F      89.1
methylsulfonyl   CS(=O)(=O)CC(O)CC1CC1    [CH2]S(C)(=O)=O + O[CH]CC1CC1    91.2

substituent      molecule                                  product                                           bond dissociation enthalpy (kcal/mol)
dimethylamino    CN(C)c1cccc(C(=O)C[N+](=O)[O-])c1         CN(C)c1[c]ccc(C(=O)C[N+](=O)[O-])c1 + [H]         111.6
carbamoyl        NC(=O)c1cccc(C(=O)C[N+](=O)[O-])c1        NC(=O)c1[c]ccc(C(=O)C[N+](=O)[O-])c1 + [H]        111.6
tert-butyl       CC(C)(C)c1cccc(C(=O)C[N+](=O)[O-])c1      CC(C)(C)c1[c]ccc(C(=O)C[N+](=O)[O-])c1 + [H]      111.6
acetyl           CC(=O)c1cccc(C(=O)C[N+](=O)[O-])c1        CC(=O)c1[c]ccc(C(=O)C[N+](=O)[O-])c1 + [H]        112.3
cyclopropyl      O=C(C[N+](=O)[O-])c1cccc(C2CC2)c1         O=C(C[N+](=O)[O-])c1cc[c]c(C2CC2)c1 + [H]         112.6
isopropyl        CC(C)c1cccc(C(=O)C[N+](=O)[O-])c1         CC(C)c1[c]ccc(C(=O)C[N+](=O)[O-])c1 + [H]         112.8
vinyl            C=Cc1cccc(C(=O)C[N+](=O)[O-])c1           C=Cc1[c]ccc(C(=O)C[N+](=O)[O-])c1 + [H]           112.8
aminomethyl      NCc1cccc(C(=O)C[N+](=O)[O-])c1            NCc1[c]ccc(C(=O)C[N+](=O)[O-])c1 + [H]            112.8
hydroxymethyl    O=C(C[N+](=O)[O-])c1cccc(CO)c1            O=C(C[N+](=O)[O-])c1cc[c]c(CO)c1 + [H]            112.8
phenyl           O=C(C[N+](=O)[O-])c1cccc(-c2ccccc2)c1     O=C(C[N+](=O)[O-])c1cc[c]c(-c2ccccc2)c1 + [H]     112.9
ethyl            CCc1cccc(C(=O)C[N+](=O)[O-])c1            CCc1[c]ccc(C(=O)C[N+](=O)[O-])c1 + [H]            112.9
methyl           Cc1cccc(C(=O)C[N+](=O)[O-])c1             Cc1[c]ccc(C(=O)C[N+](=O)[O-])c1 + [H]             112.9
H                O=C(C[N+](=O)[O-])c1ccccc1                O=C(C[N+](=O)[O-])c1cc[c]cc1 + [H]                113.1
acetamido        CC(=O)Nc1cccc(C(=O)C[N+](=O)[O-])c1       CC(=O)Nc1[c]ccc(C(=O)C[N+](=O)[O-])c1 + [H]       113.3
amino            Nc1cccc(C(=O)C[N+](=O)[O-])c1             Nc1[c]ccc(C(=O)C[N+](=O)[O-])c1 + [H]             113.5
methylthio       CSc1cccc(C(=O)C[N+](=O)[O-])c1            CSc1[c]ccc(C(=O)C[N+](=O)[O-])c1 + [H]            113.6
mercapto         O=C(C[N+](=O)[O-])c1cccc(S)c1             O=C(C[N+](=O)[O-])c1cc[c]c(S)c1 + [H]             113.7
methoxy          COc1cccc(C(=O)C[N+](=O)[O-])c1            COc1[c]ccc(C(=O)C[N+](=O)[O-])c1 + [H]            113.8
formyl           O=Cc1cccc(C(=O)C[N+](=O)[O-])c1           O=Cc1[c]ccc(C(=O)C[N+](=O)[O-])c1 + [H]           113.8
methoxycarbonyl  COC(=O)c1cccc(C(=O)C[N+](=O)[O-])c1       COC(=O)c1[c]ccc(C(=O)C[N+](=O)[O-])c1 + [H]       114.2
carboxy          O=C(O)c1cccc(C(=O)C[N+](=O)[O-])c1        O=C(O)c1[c]ccc(C(=O)C[N+](=O)[O-])c1 + [H]        114.3
ethynyl          C#Cc1cccc(C(=O)C[N+](=O)[O-])c1           C#Cc1[c]ccc(C(=O)C[N+](=O)[O-])c1 + [H]           114.4
bromo            O=C(C[N+](=O)[O-])c1cccc(Br)c1            O=C(C[N+](=O)[O-])c1cc[c]c(Br)c1 + [H]            114.4
hydroxy          O=C(C[N+](=O)[O-])c1cccc(O)c1             O=C(C[N+](=O)[O-])c1cc[c]c(O)c1 + [H]             114.5
trifluoromethyl  O=C(C[N+](=O)[O-])c1cccc(C(F)(F)F)c1      O=C(C[N+](=O)[O-])c1cc[c]c(C(F)(F)F)c1 + [H]      114.6
chloro           O=C(C[N+](=O)[O-])c1cccc(Cl)c1            O=C(C[N+](=O)[O-])c1cc[c]c(Cl)c1 + [H]            114.9
cyano            N#Cc1cccc(C(=O)C[N+](=O)[O-])c1           N#Cc1[c]ccc(C(=O)C[N+](=O)[O-])c1 + [H]           115.0
acetoxy          CC(=O)Oc1cccc(C(=O)C[N+](=O)[O-])c1       CC(=O)Oc1[c]ccc(C(=O)C[N+](=O)[O-])c1 + [H]       115.1
methylsulfonyl   CS(=O)(=O)c1cccc(C(=O)C[N+](=O)[O-])c1    CS(=O)(=O)c1[c]ccc(C(=O)C[N+](=O)[O-])c1 + [H]    115.2
fluoro           O=C(C[N+](=O)[O-])c1cccc(F)c1             O=C(C[N+](=O)[O-])c1cc[c]c(F)c1 + [H]             115.6
nitro            O=C(C[N+](=O)[O-])c1cccc([N+](=O)[O-])c1  O=C(C[N+](=O)[O-])c1cc[c]c([N+](=O)[O-])c1 + [H]  116.0

substituent      molecule                      product                                bond dissociation enthalpy (kcal/mol)
vinyl            C=CCOC(=O)C(O)C(C)C           C=C[CH]OC(=O)C(O)C(C)C + [H]           83.9
ethynyl          C#CCOC(=O)C(O)C(C)C           C#C[CH]OC(=O)C(O)C(C)C + [H]           88.1
phenyl           CC(C)C(O)C(=O)OCc1ccccc1      CC(C)C(O)C(=O)O[CH]c1ccccc1 + [H]      88.4
acetyl           CC(=O)COC(=O)C(O)C(C)C        CC(=O)[CH]OC(=O)C(O)C(C)C + [H]        90.9
cyano            CC(C)C(O)C(=O)OCC#N           CC(C)C(O)C(=O)O[CH]C#N + [H]           91.3
formyl           CC(C)C(O)C(=O)OCC=O           CC(C)C(O)C(=O)O[CH]C=O + [H]           91.4
carbamoyl        CC(C)C(O)C(=O)OCC(N)=O        CC(C)C(O)C(=O)O[CH]C(N)=O + [H]        93.5
carboxy          CC(C)C(O)C(=O)OCC(=O)O        CC(C)C(O)C(=O)O[CH]C(=O)O + [H]        93.9
methoxycarbonyl  COC(=O)COC(=O)C(O)C(C)C       COC(=O)[CH]OC(=O)C(O)C(C)C + [H]       94.3
methylthio       CSCOC(=O)C(O)C(C)C            CS[CH]OC(=O)C(O)C(C)C + [H]            95.6
dimethylamino    CC(C)C(O)C(=O)OCN(C)C         CC(C)C(O)C(=O)O[CH]N(C)C + [H]         96.5
cyclopropyl      CC(C)C(O)C(=O)OCC1CC1         CC(C)C(O)C(=O)O[CH]C1CC1 + [H]         97.0
mercapto         CC(C)C(O)C(=O)OCS             CC(C)C(O)C(=O)O[CH]S + [H]             97.4
chloro           CC(C)C(O)C(=O)OCCl            CC(C)C(O)C(=O)O[CH]Cl + [H]            97.5
methyl           CCOC(=O)C(O)C(C)C             C[CH]OC(=O)C(O)C(C)C + [H]             98.3
amino            CC(C)C(O)C(=O)OCN             CC(C)C(O)C(=O)O[CH]N + [H]             98.4
hydroxy          CC(C)C(O)C(=O)OCO             CC(C)C(O)C(=O)O[CH]O + [H]             98.6
ethyl            CCCOC(=O)C(O)C(C)C            CC[CH]OC(=O)C(O)C(C)C + [H]            98.7
acetamido        CC(=O)NCOC(=O)C(O)C(C)C       CC(=O)N[CH]OC(=O)C(O)C(C)C + [H]       99.1
isopropyl        CC(C)COC(=O)C(O)C(C)C         CC(C)[CH]OC(=O)C(O)C(C)C + [H]         99.1
tert-butyl       CC(C)C(O)C(=O)OCC(C)(C)C      CC(C)C(O)C(=O)O[CH]C(C)(C)C + [H]      99.2
methoxy          COCOC(=O)C(O)C(C)C            CO[CH]OC(=O)C(O)C(C)C + [H]            99.3
methylsulfonyl   CC(C)C(O)C(=O)OCS(C)(=O)=O    CC(C)C(O)C(=O)O[CH]S(C)(=O)=O + [H]    99.8
H                COC(=O)C(O)C(C)C              [CH2]OC(=O)C(O)C(C)C + [H]             99.9
benzyl           CC(C)C(O)C(=O)OCCc1ccccc1     CC(C)C(O)C(=O)O[CH]Cc1ccccc1 + [H]     100.0
aminomethyl      CC(C)C(O)C(=O)OCCN            CC(C)C(O)C(=O)O[CH]CN + [H]            100.1
bromo            CC(C)C(O)C(=O)OCBr            CC(C)C(O)C(=O)O[CH]Br + [H]            100.1
nitro            CC(C)C(O)C(=O)OC[N+](=O)[O-]  CC(C)C(O)C(=O)O[CH][N+](=O)[O-] + [H]  100.2
hydroxymethyl    CC(C)C(O)C(=O)OCCO            CC(C)C(O)C(=O)O[CH]CO + [H]            100.3
trifluoromethyl  CC(C)C(O)C(=O)OCC(F)(F)F      CC(C)C(O)C(=O)O[CH]C(F)(F)F + [H]      100.5
acetoxy          CC(=O)OCOC(=O)C(O)C(C)C       CC(=O)O[CH]OC(=O)C(O)C(C)C + [H]       102.0
fluoro           CC(C)C(O)C(=O)OCF             CC(C)C(O)C(=O)O[CH]F + [H]             102.1